# Isomers (computed, isolated molecules, 298.15 K)

## C13H17NS (±1 kJ/mol)

isomer	ΔH relative to the lowest isomer listed (kJ/mol)
C=C[C@H](S/C=C/c1ccccc1)N(C)C	0.0
C=C[C@H](S/C=C\c1ccccc1)N(C)C	0.5

## C10H10F3NS (±3 kJ/mol)

isomer	ΔH relative to the lowest isomer listed (kJ/mol)
CSc1cc(C2CC2)cc(C(F)(F)F)n1	0.0
C=C[C@H](N/C=C\c1cccs1)C(F)(F)F	50.6
CS[N@]1C[C@H]1c1ccc(C(F)(F)F)cc1	66.3

## C9H16OS (±0.9 kJ/mol)

isomer	ΔH relative to the lowest isomer listed (kJ/mol)
C1CC[C@H]2CCO[C@@H]2CSC1	0.0
C1CC[C@H]2CCO[C@H]2CSC1	9.3

## C6H11BF2O4 (±2 kJ/mol)

isomer	ΔH relative to the lowest isomer listed (kJ/mol)
C[C@H](CB(O)O)OC(=O)CC(F)F	0.0
CO[C@]1(B(O)O)CCO[C@@H]1C(F)F	143.7

## C6H10O4S (±0.9 kJ/mol)

isomer	ΔH relative to the lowest isomer listed (kJ/mol)
CC(=O)O[C@H]1C[C@@H]1S(C)(=O)=O	0.0
CC(=O)O[C@H]1C[C@H]1S(C)(=O)=O	9.7

## C4H6N2O5 (±2 kJ/mol)

isomer	ΔH relative to the lowest isomer listed (kJ/mol)
NC(=O)N(CC(=O)O)C(=O)O	0.0
NC(=O)[C@H](NC(=O)O)C(=O)O	3.5
CC(=O)NN(C(=O)O)C(=O)O	111.1
CC(=O)ON(C(N)=O)C(=O)O	177.4
O=C(O)CC(=O)NC[N+](=O)[O-]	365.8
O=C(O)CNC(=O)C[N+](=O)[O-]	385.0
NC(=O)COC(=O)CON=O	412.5
O=CCOC(=O)NC[N+](=O)[O-]	457.2
NCC(=O)OC(=O)C[N+](=O)[O-]	463.5
N[C@H](C(=O)OCC=O)[N+](=O)[O-]	498.2
N[C@H](C=O)C(=O)OC[N+](=O)[O-]	500.5
O=C(O)C/C(C[N+](=O)[O-])=N\O	559.9

## C10H10ClNO (±1 kJ/mol)

isomer	ΔH relative to the lowest isomer listed (kJ/mol)
O=C1N[C@H](c2ccccc2)[C@H]1CCl	0.0
O=C1N[C@H](c2ccccc2)[C@@H]1CCl	1.9

## C13H16F2N2O2S (±1.3 kJ/mol)

isomer	ΔH relative to the lowest isomer listed (kJ/mol)
FC(F)[C@H]1CS[C@H]2OC[C@H](OCc3n[nH]c4c3CC4)[C@H]21	0.0
FC(F)[C@H]1CS[C@H]2OC[C@@H](OCc3n[nH]c4c3CC4)[C@H]21	13.8
FC(F)[C@H]1CS[C@H]2OC[C@H](OCc3n[nH]c4c3CC4)[C@@H]21	55.6
FC(F)[C@H]1CS[C@H]2OC[C@@H](OCc3n[nH]c4c3CC4)[C@@H]21	60.5